## Computed electron affinities of radicals (isolated molecules, 298.15 K, ±2 kJ/mol)

| radical | anion | electron affinity (kJ/mol) |
| --- | --- | --- |
| C=C(C=CF)C[NH] | C=C(C=CF)C[NH-] | 112 |
| C=C(C=C[NH])C(F)(F)F | C=C(C=C[NH-])C(F)(F)F | 181 |
| C=C(C=C[O])S(C)(=O)=O | C=C(C=C[O-])S(C)(=O)=O | 257 |
| [CH2]S(=O)(=O)C(=C)C=CO | C=C(C=CO)S([CH2-])(=O)=O | 258 |